**Conformers, calculated (gas phase, atoms numbered as in the SMILES, hydrogens last, from a machine-learned potential, ±0.004 eV)**

**CC[C@]1(Br)NCN(CO)[C@H]2[C@@H]1CNCSC[C@H]2[Si](C)(C)C**

| conformer | shape | ΔE (eV) |
| --- | --- | --- |
| 1 | C1-C2-C3-Br4 -71°; C6-N7-C8-O9 67°; N7-C8-O9-H32 -73°; C16-C17-Si18-C19 -74°; C2 on C3 equatorial; Br4 on C3 axial; C8 on N7 equatorial; C17 on C10 equatorial; C12 on C11 axial | 0.000 |
| 2 | C1-C2-C3-Br4 69°; C6-N7-C8-O9 -149°; N7-C8-O9-H32 53°; C16-C17-Si18-C19 176°; C2 on C3 equatorial; Br4 on C3 axial; C8 on N7 equatorial; C17 on C10 equatorial; C12 on C11 axial | 0.226 |

**CC[C@]1(Br)NCN(CO)[C@H]2[C@@H]1CNCSC[C@@H]2[Si](C)(C)C**

| conformer | shape | ΔE (eV) |
| --- | --- | --- |
| 1 | C1-C2-C3-Br4 71°; C6-N7-C8-O9 72°; N7-C8-O9-H32 -72°; C16-C17-Si18-C19 37°; C2 on C3 equatorial; Br4 on C3 axial; C8 on N7 equatorial; C17 on C10 equatorial; C12 on C11 axial | 0.000 |
| 2 | C1-C2-C3-Br4 -68°; C6-N7-C8-O9 -153°; N7-C8-O9-H32 49°; C16-C17-Si18-C19 153°; C2 on C3 equatorial; Br4 on C3 axial; C8 on N7 equatorial; C17 on C10 equatorial; C12 on C11 axial | 0.006 |
| 3 | C1-C2-C3-Br4 -69°; C6-N7-C8-O9 -65°; N7-C8-O9-H32 -55°; C16-C17-Si18-C19 -86°; C2 on C3 equatorial; Br4 on C3 axial; C8 on N7 equatorial; C17 on C10 equatorial; C12 on C11 axial | 0.035 |
| 4 | C1-C2-C3-Br4 71°; C6-N7-C8-O9 -65°; N7-C8-O9-H32 -55°; C16-C17-Si18-C19 154°; C2 on C3 equatorial; Br4 on C3 axial; C8 on N7 equatorial; C17 on C10 equatorial; C12 on C11 axial | 0.066 |
| 5 | C1-C2-C3-Br4 65°; C6-N7-C8-O9 59°; N7-C8-O9-H32 -178°; C16-C17-Si18-C19 -94°; C2 on C3 axial; Br4 on C3 equatorial; C8 on N7 axial; C17 on C10 axial; C12 on C11 equatorial; hydrogen bond N5-H···O9 2.26 Å | 0.154 |

**CC[C@]1(C#C[C@@]2(N(C)C)C[C@H](Cl)CC[C@@]2(O)NC)CCC[C@H](Cl)C1**

| conformer | shape | ΔE (eV) |
| --- | --- | --- |
| 1 | C1-C2-C3-C4 -178°; C5-C6-N7-C8 169°; C14-C15-O16-H43 -128°; C14-C15-N17-C18 -63°; hydrogen bond O16-H···N7 1.92 Å | 0.000 |
| 2 | C1-C2-C3-C4 61°; C5-C6-N7-C8 85°; C14-C15-O16-H43 -161°; C14-C15-N17-C18 -58°; hydrogen bond O16-H···N7 2.07 Å | 0.012 |
| 3 | C1-C2-C3-C4 -57°; C5-C6-N7-C8 85°; C14-C15-O16-H43 -161°; C14-C15-N17-C18 -57°; hydrogen bond O16-H···N7 2.07 Å | 0.040 |
| 4 | C1-C2-C3-C4 -179°; C5-C6-N7-C8 62°; C14-C15-O16-H43 -172°; C14-C15-N17-C18 -65° | 0.098 |
| 5 | C1-C2-C3-C4 -179°; C5-C6-N7-C8 92°; C14-C15-O16-H43 -41°; C14-C15-N17-C18 -64° | 0.173 |

**CC[C@]1(C#Cc2nnsn2)OCC[C@@H]([Si](C)(C)CF)O1**

| conformer | shape | ΔE (eV) |
| --- | --- | --- |
| 1 | C1-C2-C3-C4 -58°; C13-C14-Si15-C16 -57°; C14-Si15-C18-F19 -73° | 0.000 |
| 2 | C1-C2-C3-C4 63°; C13-C14-Si15-C16 -56°; C14-Si15-C18-F19 -72° | 0.008 |
| 3 | C1-C2-C3-C4 178°; C13-C14-Si15-C16 54°; C14-Si15-C18-F19 -56° | 0.014 |
| 4 | C1-C2-C3-C4 64°; C13-C14-Si15-C16 -62°; C14-Si15-C18-F19 -73°; C2 on C3 axial; C4 on C3 equatorial; Si15 on C14 equatorial | 0.033 |
| 5 | C1-C2-C3-C4 -58°; C13-C14-Si15-C16 60°; C14-Si15-C18-F19 -180° | 0.039 |

**CC[C@]1(C#N)CSC[C@H]2CCC[C@H]2C1**

| conformer | shape | ΔE (eV) |
| --- | --- | --- |
| 1 | C1-C2-C3-C4 -66° | 0.000 |
| 2 | C1-C2-C3-C4 61° | 0.019 |
| 3 | C1-C2-C3-C4 -56° | 0.021 |
| 4 | C1-C2-C3-C4 -59° | 0.063 |
| 5 | C1-C2-C3-C4 -63° | 0.083 |

**CC[C@]1(C#N)CSC[C@H]2CCC[C@@H]2C1**

| conformer | shape | ΔE (eV) |
| --- | --- | --- |
| 1 | C1-C2-C3-C4 -63° | 0.000 |
| 2 | C1-C2-C3-C4 53° | 0.005 |
| 3 | C1-C2-C3-C4 172° | 0.075 |
| 4 | C1-C2-C3-C4 55° | 0.116 |
| 5 | C1-C2-C3-C4 175° | 0.156 |